Computed tautomers (gas phase, 298.15 K, from a machine-learned potential, ±0.7 kcal/mol):

tautomer A	tautomer B	ΔH (A to B) (kcal/mol)	ΔG (A to B) (kcal/mol)
CN(C)C1CCC(O)=C(c2ccccc2)C1	CN(C)C1CCC(=O)C(c2ccccc2)C1	-6.0	-5.9
CN(C)C1CC=C(O)C(c2ccccc2)C1	CN(C)C1CCC(=O)C(c2ccccc2)C1	-9.3	-9.1